# Conformers of COc1[nH]c(CO)nc1F (calculated, isolated molecules, atoms numbered as in the SMILES, hydrogens last, machine-learned potential, ±0.1 kcal/mol)

conformer: shape | ΔE (kcal/mol)
1: C1-O2-C3-N4 175°; N4-C5-C6-O7 -42°; C5-C6-O7-H17 -67° | 0.00
2: C1-O2-C3-N4 -179°; N4-C5-C6-O7 0°; C5-C6-O7-H17 178° | 0.51
3: C1-O2-C3-N4 1°; N4-C5-C6-O7 0°; C5-C6-O7-H17 179° | 3.85